Bonds broken and formed, computed (gas phase, 298.15 K, bond dissociation enthalpies in kJ/mol, from a machine-learned potential, ±2 kJ/mol)

CSCC(=O)C=CCC(C)C + hydrogen bromide (Br) -> CSCC(=O)Br + C=CCC(C)C: ΔH 22.5 kJ/mol
  broken: C-C in CSCC(=O)C=CCC(C)C 409.8, Br-H in hydrogen bromide (Br) 364.7
  formed: C-Br in CSCC(=O)Br 287.1, C-H in C=CCC(C)C 464.9

CSCC(=O)C=CCC=O + chloromethane (CCl) -> propanal (CCC=O) + CSCC(=O)C=CCl: ΔH -4.0 kJ/mol
  broken: C-C in CSCC(=O)C=CCC=O 392.1, C-Cl in chloromethane (CCl) 349.7
  formed: C-C in propanal (CCC=O) 349.2, C-Cl in CSCC(=O)C=CCl 396.6

CSCC(=O)C=CCCc1ccccc1 + hydrogen peroxide (OO) -> CSCO + O=C(O)C=CCCc1ccccc1: ΔH -292.8 kJ/mol
  broken: C-C in CSCC(=O)C=CCCc1ccccc1 321.0, O-O in hydrogen peroxide (OO) 209.5
  formed: C-O in CSCO 368.4, C-O in O=C(O)C=CCCc1ccccc1 454.9